Calculated positions (Å) and forces (kcal/mol/Å, ±0.2), a distorted molecule. Atoms in the order of the SMILES, hydrogens last

C=C[C@H]([SiH3])C[C@H](C=C)S(C)(=O)=O

Energy above the relaxed shape: 9.3 kcal/mol

atom x y z Fx Fy Fz
C1 -0.649 2.430 2.274 13.0 -10.2 1.4
C2 -0.404 1.123 2.105 -28.9 28.1 -17.9
C3 -1.073 0.245 1.114 -29.0 6.0 -20.5
Si4 -2.323 -0.903 2.001 3.7 8.2 -17.6
C5 -0.073 -0.543 0.281 5.9 -75.9 29.5
C6 0.855 0.305 -0.501 12.8 4.1 -28.0
C7 0.284 0.968 -1.723 4.5 8.0 -2.0
C8 -0.895 0.690 -2.270 -25.2 -7.3 -8.9
S9 2.374 -0.568 -0.947 -13.2 20.1 -64.4
C10 1.859 -1.895 -1.991 -34.8 14.1 -23.2
O11 2.921 -1.136 0.203 24.0 -23.0 59.3
O12 3.179 0.318 -1.752 -9.5 -3.1 7.0
H13 -0.113 2.980 3.043 -5.9 0.2 -4.1
H14 -1.316 2.949 1.608 -3.8 4.4 0.5
H15 0.266 0.642 2.735 29.5 -18.4 27.1
H16 -1.678 0.865 0.392 9.4 -8.5 17.8
H17 -2.917 -1.810 0.987 0.8 0.7 1.8
H18 -1.606 -1.712 2.983 1.7 -2.6 6.8
H19 -3.407 -0.099 2.599 2.3 -0.9 2.3
H20 0.560 -1.216 1.003 -22.0 28.4 -26.2
H21 -0.580 -1.318 -0.381 8.8 24.4 14.8
H22 1.300 1.053 0.129 4.0 14.3 11.4
H23 0.891 1.748 -2.185 -0.5 -7.1 4.5
H24 -1.246 1.210 -3.172 7.4 -4.4 11.7
H25 -1.610 -0.052 -1.870 14.6 9.9 -3.7
H26 2.728 -2.408 -2.341 15.1 -6.4 0.9
H27 1.166 -2.573 -1.491 6.0 2.3 3.6
H28 1.339 -1.464 -2.880 9.3 -5.4 16.0